Computed deprotonation enthalpies of CC(=O)C1CCC(N)C1=O (gas phase, 298.15 K, ±0.5 kcal/mol):

ion formed: atom | deprotonation enthalpy (kcal/mol)
- CC(=O)[C-]1CCC(N)C1=O: C | 336.0
- CC(=O)C1CC[C-](N)C1=O: C | 354.1
- [CH2-]C(=O)C1CCC(N)C1=O: C | 357.0
- CC(=O)C1CCC([NH-])C1=O: N | 373.7